Isomers of C3H7FN2, computed (isolated molecules, 298.15 K, from a machine-learned potential, ±1.2 kJ/mol)

isomer: enthalpy above the lowest of these (kJ/mol)
NC/N=C/CF: 82
NC/C=N/CF: 66
N/C=N/CCF: 33
C/N=C(\N)CF: 31
N=C(N)CCF: 0